**Conformers, calculated (gas phase, atoms numbered as in the SMILES, hydrogens last, machine-learned potential, ±0.1 kcal/mol)**

C1CC[C@@H]2COC[C@@H]3SCCCC[C@H]3C[C@H]2CC1

conformer: shape, ΔE (kcal/mol)
1: differs in other angles, 0.00
2: differs in other angles, 1.05
3: differs in other angles, 2.50
4: differs in other angles, 3.22
5: differs in other angles, 4.93

C1CC[C@@H]2COCCCN[C@@H]2CC1

1: differs in other angles, 0.00
2: differs in other angles, 2.37
3: differs in other angles, 2.39
4: differs in other angles, 4.54
5: differs in other angles, 5.35

C1CC[C@@H]2COCCCN[C@H]2CC1

1: differs in other angles, 0.00
2: differs in other angles, 1.60
3: hydrogen bond N10-H···O6 2.29 Å, 1.78
4: differs in other angles, 3.50
5: differs in other angles, 7.27

C1CC[C@@H]2COCO[C@@H]2SC1

1: C3 on C4 equatorial; S10 on C9 axial, 0.00
2: differs in other angles, 4.41
3: differs in other angles, 5.10
4: differs in other angles, 5.63

C1CC[C@@H]2CS[C@@H]2CC1

1: differs in other angles, 0.00
2: differs in other angles, 0.27
3: differs in other angles, 2.55

C1CC[C@@H]2CS[C@@H]3CCCC[C@@]23OC1

1: S6 on C7 equatorial; O13 on C12 axial; C4 on C12 equatorial, 0.00
2: S6 on C7 equatorial; O13 on C12 axial; C4 on C12 equatorial, 0.75
3: S6 on C7 equatorial; O13 on C12 axial; C4 on C12 equatorial, 4.61
4: differs in other angles, 6.34